Computed tautomers (isolated molecules, 298.15 K, from a machine-learned potential, ±0.02 eV):

tautomer A: tautomer B | ΔH (A to B) (eV) | ΔG (A to B) (eV)
- N#CC(N)(C=C(O)O)CC1CCC1: N#CC(N)(CC(=O)O)CC1CCC1 | -0.889 | -0.902